Effects of one substituent (calculated, gas phase, 298.15 K, machine-learned potential, ±0.6 kcal/mol)

Bond dissociation enthalpy:

substituent,molecule,product,bond dissociation enthalpy (kcal/mol)
tert-butyl,CC(C)(C)c1ccc(P(=O)(O)O)cc1,CC(C)(C)c1[c]cc(P(=O)(O)O)cc1 + [H],111.5
H,O=P(O)(O)c1ccccc1,O=P(O)(O)c1c[c]ccc1 + [H],112.9
hydroxymethyl,O=P(O)(O)c1ccc(CO)cc1,O=P(O)(O)c1c[c]c(CO)cc1 + [H],112.9
bromo,O=P(O)(O)c1ccc(Br)cc1,O=P(O)(O)c1c[c]c(Br)cc1 + [H],114.3
mercapto,O=P(O)(O)c1ccc(S)cc1,O=P(O)(O)c1c[c]c(S)cc1 + [H],113.6
trifluoromethyl,O=P(O)(O)c1ccc(C(F)(F)F)cc1,O=P(O)(O)c1c[c]c(C(F)(F)F)cc1 + [H],114.4
acetamido,CC(=O)Nc1ccc(P(=O)(O)O)cc1,CC(=O)Nc1[c]cc(P(=O)(O)O)cc1 + [H],113.1
amino,Nc1ccc(P(=O)(O)O)cc1,Nc1[c]cc(P(=O)(O)O)cc1 + [H],113.5

substituent,molecule,product,bond dissociation enthalpy (kcal/mol)
ethyl,CCC(Cl)NC(=O)c1ccccc1,CCC(Cl)NC(=O)c1c[c]ccc1 + [H],113.0
tert-butyl,CC(C)(C)C(Cl)NC(=O)c1ccccc1,CC(C)(C)C(Cl)NC(=O)c1c[c]ccc1 + [H],113.0
fluoro,O=C(NC(F)Cl)c1ccccc1,O=C(NC(F)Cl)c1c[c]ccc1 + [H],113.1
carboxy,O=C(NC(Cl)C(=O)O)c1ccccc1,O=C(NC(Cl)C(=O)O)c1c[c]ccc1 + [H],113.0
phenyl,O=C(NC(Cl)c1ccccc1)c1ccccc1,O=C(NC(Cl)c1ccccc1)c1c[c]ccc1 + [H],112.9
aminomethyl,NCC(Cl)NC(=O)c1ccccc1,NCC(Cl)NC(=O)c1c[c]ccc1 + [H],112.9
acetamido,CC(=O)NC(Cl)NC(=O)c1ccccc1,CC(=O)NC(Cl)NC(=O)c1c[c]ccc1 + [H],113.0
acetoxy,CC(=O)OC(Cl)NC(=O)c1ccccc1,CC(=O)OC(Cl)NC(=O)c1c[c]ccc1 + [H],113.0

Proton affinity:

substituent,molecule,product,proton affinity (kcal/mol)
phenyl,FC1CN(c2ccccc2)CCO1,FC1C[NH+](c2ccccc2)CCO1,222.3
methylthio,CSN1CCOC(F)C1,CS[NH+]1CCOC(F)C1,215.5
trifluoromethyl,FC1CN(C(F)(F)F)CCO1,FC1C[NH+](C(F)(F)F)CCO1,200.8
acetoxy,CC(=O)ON1CCOC(F)C1,CC(=O)O[NH+]1CCOC(F)C1,217.1
vinyl,C=CN1CCOC(F)C1,C=C[NH+]1CCOC(F)C1,215.9
amino,NN1CCOC(F)C1,N[NH+]1CCOC(F)C1,217.1
H,FC1CNCCO1,FC1C[NH2+]CCO1,219.2
ethyl,CCN1CCOC(F)C1,CC[NH+]1CCOC(F)C1,225.4